# Computed conformers (gas phase, atoms numbered as in the SMILES, hydrogens last, ±0.1 kcal/mol)

## CN(C)[C@@H]1CO[C@@H](S)C1

conformer: shape | relative energy (kcal/mol)
1: C1-N2-C4-C5 -65°; O6-C7-S8-H20 -59° | 0.00
2: C1-N2-C4-C5 60°; O6-C7-S8-H20 -60° | 0.35
3: C1-N2-C4-C5 174°; O6-C7-S8-H20 78° | 1.30
4: C1-N2-C4-C5 -170°; O6-C7-S8-H20 -64° | 1.91
5: C1-N2-C4-C5 174°; O6-C7-S8-H20 171° | 1.92

## CN(C)[C@@H]1CO[C@H](S)C1

1: C1-N2-C4-C5 -59°; O6-C7-S8-H20 64° | 0.00
2: C1-N2-C4-C5 -180°; O6-C7-S8-H20 -83° | 0.49
3: C1-N2-C4-C5 70°; O6-C7-S8-H20 61° | 1.20
4: C1-N2-C4-C5 50°; O6-C7-S8-H20 61° | 2.10
5: C1-N2-C4-C5 -60°; O6-C7-S8-H20 -159° | 2.64

## CC(=O)C(=O)CC(=O)CO

1: C1-C2-C4-O5 -11°; C2-C4-C6-C7 -57°; C4-C6-C7-O8 -35°; C6-C7-C9-O10 175°; C7-C9-O10-H18 6°; hydrogen bond O10-H···O8 2.06 Å | 0.00
2: C1-C2-C4-O5 2°; C2-C4-C6-C7 178°; C4-C6-C7-O8 -98°; C6-C7-C9-O10 -179°; C7-C9-O10-H18 1°; hydrogen bond O10-H···O8 2.04 Å | 1.57
3: C1-C2-C4-O5 6°; C2-C4-C6-C7 153°; C4-C6-C7-O8 -104°; C6-C7-C9-O10 -7°; C7-C9-O10-H18 -68°; hydrogen bond O10-H···O5 2.09 Å | 2.32
4: C1-C2-C4-O5 1°; C2-C4-C6-C7 90°; C4-C6-C7-O8 128°; C6-C7-C9-O10 -177°; C7-C9-O10-H18 -3°; hydrogen bond O10-H···O8 2.03 Å | 2.32

## NC(=O)[C@@H]1C[C@@H](B(O)O)C[C@@H]1B(O)O

1: H15-N1-C2-O3 -177°; N1-C2-C4-C5 -85°; C5-C6-B7-O8 27°; C6-B7-O8-H21 176°; C6-B7-O9-H22 3°; hydrogen bond O14-H···O3 1.82 Å | 0.00
2: H15-N1-C2-O3 -8°; N1-C2-C4-C5 -75°; C5-C6-B7-O8 -157°; C6-B7-O8-H21 4°; C6-B7-O9-H22 176° | 3.12
3: H15-N1-C2-O3 -3°; N1-C2-C4-C5 12°; C5-C6-B7-O8 88°; C6-B7-O8-H21 -177°; C6-B7-O9-H22 177°; hydrogen bond O13-H···O3 1.76 Å | 3.69
4: H15-N1-C2-O3 -178°; N1-C2-C4-C5 -63°; C5-C6-B7-O8 37°; C6-B7-O8-H21 176°; C6-B7-O9-H22 -176° | 7.92
5: H15-N1-C2-O3 176°; N1-C2-C4-C5 -62°; C5-C6-B7-O8 82°; C6-B7-O8-H21 -177°; C6-B7-O9-H22 178° | 8.16

## NC(=O)[C@@H]1C[C@@H](B(O)O)C[C@H]1B(O)O

1: H15-N1-C2-O3 -4°; N1-C2-C4-C5 15°; C5-C6-B7-O8 -174°; C6-B7-O8-H21 -178°; C6-B7-O9-H22 -2°; hydrogen bond O13-H···O3 1.86 Å | 0.00
2: H15-N1-C2-O3 1°; N1-C2-C4-C5 -42°; C5-C6-B7-O8 -4°; C6-B7-O8-H21 180°; C6-B7-O9-H22 180°; hydrogen bond O13-H···O3 1.81 Å | 1.78
3: H15-N1-C2-O3 5°; N1-C2-C4-C5 -41°; C5-C6-B7-O8 -82°; C6-B7-O8-H21 -4°; C6-B7-O9-H22 4°; hydrogen bond O14-H···O3 1.84 Å | 2.39
4: H15-N1-C2-O3 -13°; N1-C2-C4-C5 -150°; C5-C6-B7-O8 38°; C6-B7-O8-H21 177°; C6-B7-O9-H22 -177° | 4.36
5: H15-N1-C2-O3 9°; N1-C2-C4-C5 -162°; C5-C6-B7-O8 47°; C6-B7-O8-H21 178°; C6-B7-O9-H22 -179°; hydrogen bond N1-H···O13 2.19 Å | 5.09

## NC(=O)[C@@H]1C[C@H](B(O)O)C[C@@H]1B(O)O

1: H15-N1-C2-O3 171°; N1-C2-C4-C5 -164°; C5-C6-B7-O8 135°; C6-B7-O8-H21 178°; C6-B7-O9-H22 0°; hydrogen bond N1-H···O13 2.23 Å; hydrogen bond O9-H···O3 1.81 Å | 0.00
2: H15-N1-C2-O3 178°; N1-C2-C4-C5 -110°; C5-C6-B7-O8 39°; C6-B7-O8-H21 -2°; C6-B7-O9-H22 3°; hydrogen bond O14-H···O3 1.85 Å | 3.27
3: H15-N1-C2-O3 -175°; N1-C2-C4-C5 -31°; C5-C6-B7-O8 63°; C6-B7-O8-H21 -178°; C6-B7-O9-H22 176°; hydrogen bond O13-H···O3 1.92 Å; hydrogen bond O14-H···O9 2.02 Å | 4.70